Calculated geometry of Oc1ccc(-c2cccs2)cc1, C10H8OS (isolated molecules, Å, at the energy minimum)

20
Oc1ccc(-c2cccs2)cc1
C 1.50 1.65 1.22
C -1.75 -0.50 -3.36
C -0.72 -0.31 -1.12
H 1.96 2.64 1.28
H -2.13 -1.70 -0.27
O 2.44 1.02 3.35
C 0.12 0.06 0.03
H 2.79 1.90 3.27
C 1.69 0.74 2.25
H 0.56 2.04 -0.66
C -1.78 -1.18 -1.15
H -3.22 -1.92 -2.66
S -0.45 0.37 -2.68
H -1.99 -0.39 -4.41
H 1.27 -1.23 2.97
C 0.33 -0.85 1.07
C 1.10 -0.52 2.17
C -2.37 -1.29 -2.43
C 0.72 1.31 0.12
H -0.10 -1.84 1.01

Rotational constants (GHz): 2.798, 0.425, 0.375